Conformers, calculated (gas phase, atoms numbered as in the SMILES, hydrogens last, ±0.4 kJ/mol)

C=CO[C@H](/C=C/CCO)C(F)(F)F

conformer	shape	ΔE (kJ/mol)
1	C1-C2-O3-C4 2°; C2-O3-C4-C5 -81°; O3-C4-C5-C6 130°; C5-C6-C7-C8 117°; C6-C7-C8-O9 61°	0.0
2	C1-C2-O3-C4 6°; C2-O3-C4-C5 -79°; O3-C4-C5-C6 -8°; C5-C6-C7-C8 -99°; C6-C7-C8-O9 -55°	1.2
3	C1-C2-O3-C4 0°; C2-O3-C4-C5 -75°; O3-C4-C5-C6 140°; C5-C6-C7-C8 18°; C6-C7-C8-O9 65°	1.8
4	C1-C2-O3-C4 1°; C2-O3-C4-C5 -81°; O3-C4-C5-C6 128°; C5-C6-C7-C8 -128°; C6-C7-C8-O9 -62°	3.1
5	C1-C2-O3-C4 8°; C2-O3-C4-C5 -85°; O3-C4-C5-C6 -4°; C5-C6-C7-C8 117°; C6-C7-C8-O9 179°	4.2

C=CO[C@H](/C=C\CCO)C(F)(F)F

conformer	shape	ΔE (kJ/mol)
1	C1-C2-O3-C4 3°; C2-O3-C4-C5 -76°; O3-C4-C5-C6 -37°; C5-C6-C7-C8 118°; C6-C7-C8-O9 -70°	0.0
2	C1-C2-O3-C4 178°; C2-O3-C4-C5 -72°; O3-C4-C5-C6 137°; C5-C6-C7-C8 -104°; C6-C7-C8-O9 67°	1.9
3	C1-C2-O3-C4 2°; C2-O3-C4-C5 -80°; O3-C4-C5-C6 140°; C5-C6-C7-C8 -126°; C6-C7-C8-O9 -174°	4.1
4	C1-C2-O3-C4 4°; C2-O3-C4-C5 -75°; O3-C4-C5-C6 -34°; C5-C6-C7-C8 -127°; C6-C7-C8-O9 -63°	5.3
5	C1-C2-O3-C4 180°; C2-O3-C4-C5 -71°; O3-C4-C5-C6 136°; C5-C6-C7-C8 -102°; C6-C7-C8-O9 68°	6.0